Computed geometry of CCN1CC[C@@]2(Cl)OCC[C@@H](O)[C@@]2(N)C1, C10H19ClN2O2 (gas phase, Å, at the energy minimum):

Rotational constants (GHz): 0.805, 0.481, 0.394

34
C10H19ClN2O2
H -1.3799 1.2001 0.9167
O 0.1182 -2.6865 0.6575
H 0.9709 -2.4323 2.5227
C -1.2417 2.1705 -1.6165
H 0.8704 0.7681 2.5663
Cl -2.0545 -1.5859 1.7081
H 0.2230 1.8413 0.5194
H 0.7048 2.8877 -2.1997
C 0.2174 -0.2430 0.9314
H 1.6491 -3.6890 1.4690
C -0.1772 3.2509 -1.6739
C -0.5868 -1.5137 0.5613
H -2.0325 -0.1852 -2.3058
C -1.7478 -0.1496 -1.2545
O 1.7152 -0.4834 -1.0089
H 2.2090 0.4692 0.7464
N -0.7477 0.9036 -1.0790
N 0.3664 -0.0899 2.3765
C 1.2691 -2.6717 1.5051
H -1.9058 -2.2753 -0.9236
H -2.6502 0.0763 -0.6673
C -0.4568 1.0054 0.3467
C -1.1613 -1.4847 -0.8505
H 2.9776 -1.4226 1.7943
H 1.0347 0.1193 -1.3560
H -1.5993 1.9665 -2.6264
H -0.5426 -0.0205 2.8157
H -2.1074 2.5191 -1.0327
H 2.8832 -2.1256 0.1788
H -0.3339 -1.7310 -1.5132
H -0.5624 4.1184 -2.2072
C 1.6540 -0.4142 0.4017
H 0.1258 3.5863 -0.6840
C 2.2991 -1.6786 0.9816